Computed tautomers (gas phase, 298.15 K, ±0.4 to 0.9 kcal/mol):

tautomer A: tautomer B, ΔH (A to B) (kcal/mol), ΔG (A to B) (kcal/mol), B at equilibrium (%)
CC(=O)c1cccc2cc(Br)c(OC(=CO)C(C)(C)C)cc12: CC(=O)c1cccc2cc(Br)c(OC(C=O)C(C)(C)C)cc12, -4.8, -5.3, >99
CC(=O)c1cccc2cc(Br)c(OC(=CO)C(C)(C)C)cc12: C=C(O)c1cccc2cc(Br)c(OC(C=O)C(C)(C)C)cc12, 5.6, 5.4, <1
CC(=O)c1cccc2cc(Br)c(OC(=CO)C(C)(C)C)cc12: C=C(O)c1cccc2cc(Br)c(OC(=CO)C(C)(C)C)cc12, 11.7, 11.8, <1
CC(=O)c1cccc2nc3c(cc12)C(C#N)CCC3: C=C(O)c1cccc2nc3c(cc12)C(C#N)CCC3, 11.5, 11.7, <1
CC(=O)c1cccc2nc3c(cc12)C(C#N)CCC3: C=C(O)C1C=CC=c2nc3c(cc21)=C(C#N)CCC3, 42.8, 42.7, <1
CC(=O)c1cccc2nc3c(cc12)C(C#N)CCC3: CC(=O)C1C=CC=c2nc3c(cc21)=C(C#N)CCC3, 30.6, 29.8, <1
CC(=O)c1cccc2nc3c(cc12)C(C#N)CCC3: CC(O)=c1cccc2nc3c(cc12)=C(C#N)CCC3, 30.0, 29.7, <1
CC(=O)c1cccnc1C(=O)Nc1ccc(C=O)cc1: C=C(O)c1cccnc1C(=O)N=C1C=CC(C=O)C=C1, 51.0, 51.3, <1
CC(=O)c1cccnc1C(=O)Nc1ccc(C=O)cc1: CC(=O)c1cccnc1C(O)=Nc1ccc(C=O)cc1, 12.2, 12.4, <1
CC(=O)c1cccnc1C(=O)Nc1ccc(C=O)cc1: CC(=O)c1cccnc1C(=O)N=C1C=CC(C=O)C=C1, 41.3, 40.4, <1
CC(=O)c1cccnc1C(=O)Nc1ccc(C=O)cc1: CC(=O)c1cccnc1C(=O)N=C1C=CC(=CO)C=C1, 36.1, 35.9, <1
CC(=O)c1ccnc(C=C(NN)c2ccncn2)c1: CC(=O)C1=CC(=CC(N=N)=C2C=CN=CN2)NC=C1, 20.8, 21.5, <1
CC(=O)c1ccnc(C=C(NN)c2ccncn2)c1: C=C(O)C1=CC(=CC(N=N)=C2C=CN=CN2)NC=C1, 33.2, 34.3, <1
CC(=O)c1ccnc(C=C(NN)c2ccncn2)c1: C=C(O)C1=CC(=CC(=NN)c2ccncn2)NC=C1, 15.2, 16.0, <1
CC(=O)c1ccnc(C=C(NN)c2ccncn2)c1: C=C(O)C1C=CNC(C=C(N=N)c2ccncn2)=C1, 43.3, 43.4, <1
CC(=O)c1ccnc(C=NO)n1: C=C(O)C1=NC(=CN=O)NC=C1, 27.0, 27.6, <1
CC(=O)c1ccnc(C=NO)n1: CC(=O)C1=CC=NC(=CN=O)N1, 22.1, 21.8, <1
CC(=O)c1ccnc(C=NO)n1: CC(=O)c1ccnc(CN=O)n1, 15.3, 14.4, <1
CC(=O)c1ccnc(C=NO)n1: C=C(O)c1ccnc(C=NO)n1, 7.0, 7.1, <1
CC(=O)c1ccncc1NC1(N)CCSC1: C=C(O)C1C=CN=CC1=NC1(N)CCSC1, 43.6, 43.3, <1
CC(=O)c1ccncc1NC1(N)CCSC1: CC(=O)C1C=CN=CC1=NC1(N)CCSC1, 32.0, 31.0, <1
CC(=O)c1ccncc1NC1(N)CCSC1: C=C(O)c1ccncc1NC1(N)CCSC1, 13.0, 13.5, <1
CC(=O)c1ccnnc1: C=C(O)c1ccnnc1, 10.8, 11.2, <1
CC(=O)c1ccnnn1: C=C(O)c1ccnnn1, 7.6, 8.5, <1
CC(=O)c1ccsc1C(=O)NC1CC1: C=C(O)c1ccsc1C(O)=NC1CC1, 24.1, 24.6, <1
CC(=O)c1ccsc1C(=O)NC1CC1: C=C(O)c1ccsc1C(=O)NC1CC1, 11.1, 11.4, <1
CC(=O)c1ccsc1C(=O)NC1CC1: CC(=O)c1ccsc1C(O)=NC1CC1, 8.9, 9.2, <1
CC(=O)c1ccsc1C(OC#N)c1nc[nH]n1: CC(=O)c1ccsc1C(OC#N)c1nnc[nH]1, 2.3, 2.8, <1
CC(=O)c1ccsc1C(OC#N)c1nc[nH]n1: C=C(O)c1ccsc1C(OC#N)c1nc[nH]n1, 11.5, 12.5, <1
CC(=O)c1ccsc1C(OC#N)c1nc[nH]n1: CC(=O)c1ccsc1C(OC#N)c1ncn[nH]1, -1.6, -1.2, 89
CC(=O)c1ccsc1C(OC#N)c1nc[nH]n1: C=C(O)c1ccsc1C(OC#N)c1nnc[nH]1, 16.6, 17.2, <1
CC(=O)c1ccsn1: C=C(O)c1ccsn1, 9.2, 10.1, <1
CC(=O)c1cnc(C#CCCc2ncn[nH]2)c(C)c1: CC(=O)c1cnc(C#CCC=C2N=CNN2)c(C)c1, 37.1, 37.0, <1
CC(=O)c1cnc(C#CCCc2ncn[nH]2)c(C)c1: C=C(O)c1cnc(C#CCC=C2N=CNN2)c(C)c1, 48.4, 48.3, <1
CC(=O)c1cnc(C#CCCc2ncn[nH]2)c(C)c1: CC(=O)c1cnc(C#CCCc2nc[nH]n2)c(C)c1, 3.1, 2.9, <1
CC(=O)c1cnc(C#CCCc2ncn[nH]2)c(C)c1: C=C(O)c1cnc(C#CCCc2nc[nH]n2)c(C)c1, 15.5, 15.6, <1